Isomers, calculated (gas phase, 298.15 K)

C9H9NO (±0.5 kcal/mol)

| isomer | relative enthalpy (kcal/mol) |
| --- | --- |
| N[C@@H]1C=C1Oc1ccccc1 | 46.6 |
| OCC1=C[C@@H]1c1ccncc1 | 41.4 |
| NC1=C[C@@H]1Oc1ccccc1 | 37.1 |
| O[C@@H]1[C@@H]2[C@@H](c3ccncc3)[C@H]12 | 35.9 |
| Nc1ccc(C2=C[C@@H]2O)cc1 | 27.6 |
| C#C[C@H]1C=C[C@@H](C(N)=O)C=C1 | 26.5 |
| C1=CC(c2ccco2)C=CN1 | 14.2 |
| NC(=O)[C@@H]1C=CC2=CC=C[C@@H]21 | 0.0 |

C7H11F3O2 (±0.2 kcal/mol)

| isomer | relative enthalpy (kcal/mol) |
| --- | --- |
| C=CC[C@@H](O)[C@H](O)CC(F)(F)F | 0.2 |
| C=CC[C@@H](O)[C@@H](O)CC(F)(F)F | 0.0 |

C9H12N2 (±0.2 kcal/mol)

| isomer | relative enthalpy (kcal/mol) |
| --- | --- |
| C#CCCN(C)/C=C\CC#N | 4.3 |
| C#CCCN(C)/C=C/CC#N | 0.0 |

C8H15NO2 (±0.5 kcal/mol)

| isomer | relative enthalpy (kcal/mol) |
| --- | --- |
| C=C[C@@H](COC)O/C=C/CN | 68.3 |
| OCCC1(/C=N/O)CCCC1 | 52.9 |
| COC(=O)[C@@H](CN)CC1CC1 | 30.5 |
| C=CC[C@@H](O)CC(=O)CCN | 28.9 |
| CC(=O)O[C@@H]1N[C@H]1C(C)(C)C | 25.1 |
| CO[C@@H]1CCC[C@@H](C(C)=O)N1 | 23.1 |
| CC(C)[C@@H]1CO[C@@H](C(N)=O)C1 | 2.2 |
| CC(C)(C)[C@@H]1C[C@H](N)C(=O)O1 | 0.0 |

C10H11NO2 (±0.2 kcal/mol)

| isomer | relative enthalpy (kcal/mol) |
| --- | --- |
| O=C(CCO)/N=C\c1ccccc1 | 2.8 |
| O=C(CCO)/N=C/c1ccccc1 | 0.0 |

C9H14O2S (±0.5 kcal/mol)

| isomer | relative enthalpy (kcal/mol) |
| --- | --- |
| CS(=O)(=O)C1=C[C@@H](C2CCC2)C1 | 68.3 |
| CS(=O)(=O)C=C(C1CC1)C1CC1 | 68.0 |
| C=CC/C=C(\C1CC1)S(C)(=O)=O | 61.7 |
| CC(=O)C/C=C(/C1CC1)[S@@](C)=O | 56.8 |
| C#CC[C@@H]1CC[C@@H](S(C)(=O)=O)C1 | 49.0 |
| C[S@@](=O)[C@H]1C=C[C@@H](CCO)C=C1 | 43.7 |
| CS(=O)(=O)[C@@H]1CCC=C1C1CC1 | 40.5 |
| C=CCC1=CCC[C@@H]1S(C)(=O)=O | 34.3 |
| CC(=O)[C@@H]1C=CCC[C@H]1[S@](C)=O | 30.5 |
| CC(=O)[C@@H]1CCC=C[C@H]1[S@](C)=O | 29.9 |
| CC[C@H]1C=C[C@@H](S(C)(=O)=O)C=C1 | 29.3 |
| CS[C@@H]1C=CCC[C@H]1CC(=O)O | 0.0 |

C9H13BO6 (±0.3 kcal/mol)

| isomer | relative enthalpy (kcal/mol) |
| --- | --- |
| CC#C[C@@H]1C[C@H](C(=O)O)O[C@H]1COB(O)O | 4.4 |
| CC#C[C@@H]1C[C@@H](C(=O)O)O[C@@H]1COB(O)O | 3.2 |
| CC#C[C@@H]1C[C@H](C(=O)O)O[C@@H]1COB(O)O | 2.2 |
| CC#C[C@@H]1C[C@@H](C(=O)O)O[C@H]1COB(O)O | 0.0 |

C7H11NO5 (±0.6 kcal/mol)

| isomer | relative enthalpy (kcal/mol) |
| --- | --- |
| CC(=O)COC(=O)[C@@H](O)NC(C)=O | 19.2 |
| CC(=O)OC[C@@H](OC(C)=O)C(N)=O | 1.4 |
| COC(=O)C[C@@H](NC(C)=O)C(=O)O | 0.0 |